# Geometry and vibrations, calculated (gas phase, Å, at the energy minimum)

## CC(=O)C/C(=C\CN)C1CC1, C9H15NO

Vibrational wavenumbers, cm⁻¹: 34, 57, 65, 92, 108, 127, 145, 211, 268, 293, 326, 365, 428, 453, 463, 523, 563, 637, 758, 807, 823, 833, 843, 887, 896, 926, 937, 952, 997, 1030, 1051, 1070, 1083, 1093, 1114, 1135, 1163, 1189, 1205, 1212, 1226, 1258, 1333, 1356, 1381, 1396, 1397, 1422, 1465, 1471, 1473, 1486, 1503, 1514, 1667, 1719, 1776, 3035, 3043, 3052, 3077, 3098, 3113, 3133, 3142, 3143, 3155, 3164, 3233, 3246, 3484, 3570
Zero-point energy: 596.3 kJ/mol
Entropy at 298.15 K (vibrations below 60 cm^-1 counted as 60): 466.3 J/(mol K)
Rotational constants (GHz): 1.102, 0.984, 0.637

26
C9H15NO
C -1.2956 0.0625 -0.3598
C 1.6701 -2.3951 -0.1041
H 1.2991 -2.2139 -2.2949
H 1.8335 -3.4598 -0.1669
O 0.3198 1.7851 -0.7942
H 1.7267 -0.6448 -1.4599
C -0.2703 -0.7238 0.4095
H -1.1224 1.3204 1.9531
H -1.7995 -0.5776 -1.0874
H -2.6223 1.8698 -1.9173
C 0.2799 -1.8902 -0.3313
N 0.8204 1.9008 2.3834
H 1.6485 1.5416 2.8418
H 1.0836 2.0898 1.4225
H -1.5402 1.0891 -3.0573
H -2.0834 0.4554 0.2885
C -0.7308 1.2677 -1.1000
C 0.1607 -0.3681 1.6243
H -0.4560 0.6233 3.4120
C -1.5800 1.7953 -2.2266
C -0.2242 0.8720 2.3756
H -0.4553 -2.6398 -0.6009
C 1.3494 -1.6533 -1.3738
H -1.2117 2.7623 -2.5540
H 0.9185 -0.9864 2.0954
H 2.2814 -1.8825 0.6223

## CC(=O)C/C(=C\O)C1CC1, C8H12O2

Vibrational wavenumbers, cm⁻¹: 55, 75, 89, 150, 172, 200, 212, 273, 370, 386, 426, 497, 534, 587, 610, 679, 780, 817, 826, 838, 904, 914, 928, 954, 1022, 1047, 1049, 1077, 1085, 1138, 1163, 1194, 1205, 1217, 1252, 1267, 1324, 1351, 1399, 1422, 1457, 1469, 1471, 1483, 1486, 1513, 1710, 1749, 3043, 3045, 3112, 3115, 3127, 3141, 3157, 3168, 3203, 3231, 3247, 3590
Zero-point energy: 490.5 kJ/mol
Entropy at 298.15 K (vibrations below 60 cm^-1 counted as 60): 423.0 J/(mol K)
Rotational constants (GHz): 1.776, 1.057, 0.755

22
C8H12O2
C 0.5024 -1.3045 1.4436
H -1.8261 1.0418 -2.0107
H 1.8409 0.1817 0.6471
H 0.0472 -2.7549 -0.4447
C -0.8018 1.9865 -0.2914
H -0.8837 2.5345 -2.4471
H -0.2458 0.5178 2.2592
H 1.1157 1.6728 -1.3042
H 1.0722 -0.2033 3.1640
O -0.2382 -2.5605 -1.3536
O 0.1406 -2.4662 1.3801
C 0.1581 -0.4306 2.6131
H -1.4442 1.4602 0.3993
H -0.8831 -0.9513 -2.4005
C -0.2838 -1.2232 -1.5432
C 0.1879 1.1581 -1.0799
C -1.0274 1.7199 -1.7544
C 0.3440 -0.2919 -0.8108
C 1.2889 -0.6930 0.3062
H -0.5496 -0.9309 3.2659
H 1.9973 -1.4443 -0.0480
H -0.5115 2.9813 0.0101

## CC(=O)C/C(=C/OC(F)(F)F)C1CC1, C9H11F3O2

Vibrational wavenumbers, cm⁻¹: 14, 29, 42, 53, 76, 91, 104, 128, 187, 238, 281, 310, 315, 355, 449, 460, 467, 532, 556, 623, 634, 665, 723, 745, 800, 819, 838, 848, 865, 910, 944, 954, 984, 1050, 1057, 1084, 1108, 1139, 1157, 1192, 1201, 1204, 1210, 1236, 1237, 1277, 1321, 1355, 1374, 1398, 1446, 1451, 1474, 1475, 1487, 1517, 1741, 1780, 3026, 3045, 3069, 3115, 3141, 3156, 3165, 3171, 3206, 3230, 3249
Zero-point energy: 500.0 kJ/mol
Entropy at 298.15 K (vibrations below 60 cm^-1 counted as 60): 513.7 J/(mol K)
Rotational constants (GHz): 1.104, 0.355, 0.301

25
C9H11F3O2
O 1.7373 1.0198 -1.7964
C -2.8935 -2.1697 -0.6799
H 3.9628 0.8719 0.2973
C 2.2312 0.4207 -0.8693
H -0.4853 1.8933 -0.6532
H 4.2328 0.8731 -1.4612
H 1.6598 -1.3980 0.0630
H 1.6975 -0.0201 1.1400
C -0.8221 -1.1830 -0.4258
C 3.7204 0.3768 -0.6434
H 4.0598 -0.6557 -0.5609
F -4.1452 -1.8678 -0.9596
C 1.3876 -0.3419 0.1415
H -0.2964 2.8898 1.6106
F -2.4630 -3.0653 -1.5733
H -0.4228 -2.1728 -0.5936
C -0.5308 1.8384 1.5487
C -1.8698 1.4299 1.0023
H -0.1198 1.2300 2.3417
C -0.6365 1.2176 0.1775
H -2.5540 2.2030 0.6894
H -2.3339 0.5574 1.4347
C -0.0863 -0.1441 -0.0408
F -2.8552 -2.7686 0.5136
O -2.1748 -1.0348 -0.7030

## CC(=O)C/C(=C/c1ccc(Cl)cc1)C1CC1, C14H15ClO

Vibrational wavenumbers, cm⁻¹: 22, 34, 36, 62, 76, 100, 108, 135, 170, 215, 247, 255, 290, 342, 356, 397, 418, 433, 463, 511, 540, 577, 641, 666, 708, 730, 745, 796, 817, 823, 837, 841, 855, 884, 903, 943, 946, 968, 984, 986, 1035, 1052, 1056, 1087, 1101, 1120, 1122, 1143, 1184, 1191, 1197, 1205, 1219, 1228, 1245, 1305, 1327, 1341, 1363, 1396, 1426, 1442, 1449, 1471, 1474, 1486, 1514, 1529, 1610, 1642, 1700, 1776, 3022, 3044, 3068, 3115, 3131, 3138, 3148, 3160, 3164, 3178, 3201, 3212, 3215, 3227, 3242
Zero-point energy: 661.3 kJ/mol
Entropy at 298.15 K (vibrations below 60 cm^-1 counted as 60): 537.3 J/(mol K)
Rotational constants (GHz): 1.162, 0.193, 0.185

31
C14H15ClO
H 1.5179 0.2793 1.4904
C -0.1036 -0.1309 -1.8004
C 0.2274 2.0377 1.7706
H -1.9449 -0.0015 -2.8960
H -0.8298 2.2461 1.8563
C -0.4495 -0.2044 0.7034
H -1.6400 -1.1768 -0.6956
H -0.3943 -3.0448 4.3985
C 0.8105 2.0558 0.3859
H 2.9669 0.4219 -3.1686
C -1.2068 -0.8157 1.8460
H -1.3189 -1.5363 4.5924
H 0.8322 2.3900 2.5919
H 0.1392 2.2767 -0.4299
C 1.1029 0.5921 -4.2093
H 1.8993 -0.2340 -1.0358
H -1.5964 -0.0424 2.5157
C 1.2863 -0.0186 -1.8986
C -0.7759 -0.5339 -0.5570
C -0.3662 -1.7593 2.6927
C -0.8687 0.1010 -2.9472
O 0.7794 -2.0315 2.4142
Cl 1.8543 1.0407 -5.7039
C -1.0527 -2.3385 3.9035
C 1.8924 0.3431 -3.0943
C 0.6263 0.7474 1.0935
C -0.2783 0.4703 -4.1485
H -0.8758 0.6572 -5.0283
H 1.8176 2.4230 0.2580
H -1.9793 -2.8326 3.6110
H -2.0714 -1.3813 1.4894

## CC(=O)C/C(=C\c1ccc(Cl)cc1)C1CC1, C14H15ClO

Vibrational wavenumbers, cm⁻¹: 28, 44, 49, 66, 73, 100, 134, 139, 150, 201, 239, 278, 309, 344, 368, 409, 422, 468, 485, 497, 519, 548, 635, 650, 696, 728, 767, 804, 821, 830, 844, 852, 867, 881, 895, 936, 950, 972, 996, 1002, 1035, 1044, 1055, 1087, 1096, 1119, 1122, 1132, 1171, 1193, 1199, 1205, 1224, 1231, 1269, 1301, 1326, 1342, 1368, 1396, 1422, 1432, 1460, 1473, 1473, 1486, 1515, 1529, 1609, 1643, 1707, 1774, 3025, 3042, 3069, 3112, 3134, 3148, 3154, 3156, 3164, 3180, 3196, 3211, 3212, 3237, 3249
Zero-point energy: 662.3 kJ/mol
Entropy at 298.15 K (vibrations below 60 cm^-1 counted as 60): 535.2 J/(mol K)
Rotational constants (GHz): 0.882, 0.230, 0.195

31
C14H15ClO
H 0.3506 0.7381 3.1576
C -1.6358 1.4750 2.5675
H 0.3766 -1.4392 1.9587
C 0.6488 1.1549 -0.0285
C -0.1908 1.1183 2.2987
H -2.7020 -3.2210 1.0088
H -0.6554 3.1170 1.4543
C -1.7339 -2.8849 1.3659
H -2.0234 1.3085 3.5611
H -0.8333 -0.4691 -1.6359
H -0.1880 -1.3778 -3.8507
H 3.5121 0.7546 -3.6504
H -0.2962 3.1211 3.2379
C 2.5713 0.4814 -3.1963
C 0.4839 -0.7313 -3.3057
H 0.8287 2.2150 0.1100
C 0.1702 0.4619 1.0147
H -0.9541 -3.5888 1.0754
H -2.3295 1.3032 1.7591
C -0.0005 -1.0297 1.0176
Cl 2.1472 -0.9961 -5.4170
C -1.4312 -1.5101 0.8322
H -1.7413 -2.8437 2.4563
H 2.8783 1.6455 -1.4300
C 1.7049 -0.3769 -3.8611
C 2.2070 0.9764 -1.9521
C 0.1338 -0.2310 -2.0568
H 0.5829 -1.4982 0.2194
C 0.9963 0.6142 -1.3533
C -0.6084 2.5549 2.3741
O -2.2688 -0.8421 0.2684

## CC(=O)C/C(=C\c1ccncc1)C1CC1, C13H15NO

Vibrational wavenumbers, cm⁻¹: 32, 46, 59, 78, 85, 109, 128, 146, 188, 248, 262, 333, 367, 389, 430, 468, 486, 529, 536, 631, 646, 678, 751, 769, 802, 817, 830, 846, 867, 881, 896, 904, 938, 949, 987, 996, 1005, 1012, 1045, 1055, 1087, 1092, 1097, 1108, 1133, 1170, 1193, 1205, 1222, 1230, 1242, 1260, 1280, 1333, 1359, 1372, 1397, 1424, 1442, 1461, 1473, 1473, 1486, 1516, 1529, 1594, 1644, 1707, 1774, 3027, 3043, 3071, 3112, 3133, 3149, 3155, 3159, 3165, 3170, 3172, 3192, 3204, 3238, 3250
Zero-point energy: 656.5 kJ/mol
Entropy at 298.15 K (vibrations below 60 cm^-1 counted as 60): 507.0 J/(mol K)
Rotational constants (GHz): 0.915, 0.399, 0.306

30
C13H15NO
C -1.7286 -3.1679 0.0341
C 0.1828 0.8883 0.3652
H 3.3736 -1.6811 -0.6398
C 0.6513 2.9395 -1.1479
C 1.7825 -0.3496 -1.1784
H -1.4813 -3.9566 -0.6653
C 3.1893 -0.8630 -1.3363
H 3.8920 -0.0660 -1.0900
H 2.1986 0.3410 0.7952
C -1.5583 -0.8809 0.7484
H -0.6150 -1.6643 -1.0237
C -2.8653 -2.5403 1.8972
H -3.5239 -2.8257 2.7073
C -0.4351 3.3655 -0.2004
H 3.3533 -1.1927 -2.3571
H -1.8176 1.2740 0.7898
C -1.2240 -1.8871 -0.1588
H 0.3656 2.3134 -1.9789
C -1.0755 0.5022 0.6210
H -0.3614 4.3404 0.2559
H -2.7304 -0.4919 2.5167
C -2.4197 -1.2306 1.7904
C 1.3409 -0.0597 0.2481
H 1.1115 -1.0292 0.6991
H 1.3106 2.6506 0.9289
H -1.4392 3.0474 -0.4342
N -2.5316 -3.5130 1.0433
H 1.4647 3.6238 -1.3350
C 0.5502 2.3221 0.2292
O 1.0401 -0.2085 -2.1241